# Enthalpies of homolysis (calculated, gas phase, 298.15 K, some bonds left out, machine-learned potential, ±2 kJ/mol)

## CN(C)c1nnno1

bond,radicals formed,enthalpy of homolysis (kJ/mol)
C-H,[CH2]N(C)c1nnno1 + [H] (hydrogen atom),396
C-N,[CH3] (methyl radical) + C[N]c1nnno1,345

## CN(C)c1nnon1

bond,radicals formed,enthalpy of homolysis (kJ/mol)
C-N,C[N]C + [c]1nnon1,465
C-H,[CH2]N(C)c1nnon1 + [H] (hydrogen atom),391

## CN(C=O)C1CC1

bond,radicals formed,enthalpy of homolysis (kJ/mol)
C-H,CN(C=O)C1[CH]C1 + [H] (hydrogen atom),458
C-N,C[N]C=O + [CH]1CC1,428
C-H,CN(C=O)[C]1CC1 + [H] (hydrogen atom),421
C-H,CN([C]=O)C1CC1 + [H] (hydrogen atom),395
C-H,[CH2]N(C=O)C1CC1 + [H] (hydrogen atom),392
C-N,C[N]C1CC1 + [CH]=O (formyl radical),376
C-N,[CH3] (methyl radical) + O=C[N]C1CC1,357

## CN(CF)c1ncon1

bond,radicals formed,enthalpy of homolysis (kJ/mol)
C-H,CN(CF)c1n[c]on1 + [H] (hydrogen atom),497
C-N,C[N]CF + [c]1ncon1,462
C-F,[CH2]N(C)c1ncon1 + [F] (fluorine atom),460
C-H,CN([CH]F)c1ncon1 + [H] (hydrogen atom),415
C-H,[CH2]N(CF)c1ncon1 + [H] (hydrogen atom),404
C-N,C[N]c1ncon1 + [CH2]F,362
C-N,[CH3] (methyl radical) + FC[N]c1ncon1,345

## CN(CN)c1nncs1

bond,radicals formed,enthalpy of homolysis (kJ/mol)
C-H,CN(CN)c1nn[c]s1 + [H] (hydrogen atom),473
C-N,C[N]CN + [c]1nncs1,429
N-H,CN(C[NH])c1nncs1 + [H] (hydrogen atom),429
C-H,CN([CH]N)c1nncs1 + [H] (hydrogen atom),390
C-H,[CH2]N(CN)c1nncs1 + [H] (hydrogen atom),382
C-N,[CH2]N(C)c1nncs1 + [NH2] (amino radical),340
C-N,[CH3] (methyl radical) + NC[N]c1nncs1,313
C-N,C[N]c1nncs1 + [CH2]N,299

## CN(CO)C1CCCC1

bond,radicals formed,enthalpy of homolysis (kJ/mol)
O-H,CN(C[O])C1CCCC1 + [H] (hydrogen atom),438
C-H,CN(CO)C1[CH]CCC1 + [H] (hydrogen atom),407
C-H,CN(CO)C1C[CH]CC1 + [H] (hydrogen atom),402
C-H,CN([CH]O)C1CCCC1 + [H] (hydrogen atom),399
C-H,[CH2]N(CO)C1CCCC1 + [H] (hydrogen atom),388
C-O,[CH2]N(C)C1CCCC1 + [OH] (hydroxyl radical),379
C-H,CN(CO)[C]1CCCC1 + [H] (hydrogen atom),374
C-N,C[N]C1CCCC1 + [CH2]O,334
C-N,[CH3] (methyl radical) + OC[N]C1CCCC1,326
C-N,C[N]CO + [CH]1CCCC1,322